# Computed conformers (gas phase, atoms numbered as in the SMILES, hydrogens last, ±0.4 kJ/mol)

## c1ccc(CO[C@@H]2C[C@H]3CCO[C@H]3CN2)cc1

conformer: shape, ΔE (kJ/mol)
- 1: C3-C4-C5-O6 177°; C4-C5-O6-C7 177°; C5-O6-C7-C8 -176°; O6 on C7 axial; C10 on C9 equatorial; O12 on C13 axial, 0.00
- 2: C3-C4-C5-O6 95°; C4-C5-O6-C7 177°; C5-O6-C7-C8 -175°; O6 on C7 axial; C10 on C9 equatorial; O12 on C13 axial, 0.68
- 3: C3-C4-C5-O6 46°; C4-C5-O6-C7 98°; C5-O6-C7-C8 -67°; O6 on C7 axial; C10 on C9 equatorial; O12 on C13 axial, 3.02
- 4: C3-C4-C5-O6 50°; C4-C5-O6-C7 66°; C5-O6-C7-C8 -169°; O6 on C7 equatorial; C10 on C9 axial; O12 on C13 equatorial, 3.21
- 5: C3-C4-C5-O6 137°; C4-C5-O6-C7 -71°; C5-O6-C7-C8 -85°; O6 on C7 axial; C10 on C9 equatorial; O12 on C13 axial, 3.40

## c1ccc(CO[C@@H]2C[C@@H]3SCNC[C@@H]3CCO2)cc1

- 1: C3-C4-C5-O6 58°; C4-C5-O6-C7 69°; C5-O6-C7-C8 -170°; C8 on C9 equatorial; C15 on C14 axial, 0.00
- 2: C3-C4-C5-O6 -54°; C4-C5-O6-C7 -92°; C5-O6-C7-C8 176°; C8 on C9 equatorial; C15 on C14 axial, 2.97
- 3: C3-C4-C5-O6 -51°; C4-C5-O6-C7 -90°; C5-O6-C7-C8 179°; C8 on C9 equatorial; C15 on C14 axial, 3.05
- 4: C3-C4-C5-O6 -50°; C4-C5-O6-C7 177°; C5-O6-C7-C8 -172°; C8 on C9 equatorial; C15 on C14 axial, 3.96
- 5: C3-C4-C5-O6 -171°; C4-C5-O6-C7 170°; C5-O6-C7-C8 -173°; C8 on C9 axial; C15 on C14 equatorial, 8.68